Calculated conformers of Nc1ccc(C(=O)N[C@@H]2OCCC[C@@H]2/C=N\c2ncc[nH]2)cc1 (isolated molecules, atoms numbered as in the SMILES, hydrogens last, ±0.1 kcal/mol)

conformer  shape                                                                                                                                                                     relative energy (kcal/mol)
1          H24-N1-C2-C3 -157°; C4-C5-C6-O7 -10°; C5-C6-N8-C9 -172°; C6-N8-C9-O10 -83°; C13-C14-C15-N16 133°; N8 on C9 equatorial; C15 on C14 axial; hydrogen bond N8-H···N18 1.97 Å  0.00
2          H24-N1-C2-C3 -26°; C4-C5-C6-O7 -162°; C5-C6-N8-C9 173°; C6-N8-C9-O10 -86°; C13-C14-C15-N16 90°; N8 on C9 equatorial; C15 on C14 axial                                     1.85
3          H24-N1-C2-C3 -157°; C4-C5-C6-O7 161°; C5-C6-N8-C9 175°; C6-N8-C9-O10 -90°; C13-C14-C15-N16 89°; N8 on C9 equatorial; C15 on C14 axial                                     2.11
4          H24-N1-C2-C3 158°; C4-C5-C6-O7 18°; C5-C6-N8-C9 173°; C6-N8-C9-O10 -156°; C13-C14-C15-N16 87°; N8 on C9 equatorial; C15 on C14 axial                                      2.20
5          H24-N1-C2-C3 -159°; C4-C5-C6-O7 -164°; C5-C6-N8-C9 175°; C6-N8-C9-O10 -161°; C13-C14-C15-N16 87°; N8 on C9 equatorial; C15 on C14 axial                                   2.20